# Conformers, computed (isolated molecules, atoms numbered as in the SMILES, hydrogens last, machine-learned potential, ±0.1 kcal/mol)

## CC(=O)CC(=O)C=[N+]=[N-]

conformer	shape	relative energy (kcal/mol)
1	C1-C2-C4-C5 -83°; C2-C4-C5-O6 100°; C4-C5-C7-N8 178°	0.00
2	C1-C2-C4-C5 -85°; C2-C4-C5-O6 112°; C4-C5-C7-N8 179°	0.03
3	C1-C2-C4-C5 -146°; C2-C4-C5-O6 104°; C4-C5-C7-N8 3°	1.87
4	C1-C2-C4-C5 71°; C2-C4-C5-O6 -2°; C4-C5-C7-N8 0°	2.51

## CCC(=O)C=[N+]=[N-]

conformer	shape	relative energy (kcal/mol)
1	C1-C2-C3-O4 0°; C2-C3-C5-N6 180°	0.00
2	C1-C2-C3-O4 1°; C2-C3-C5-N6 0°	0.92
3	C1-C2-C3-O4 -96°; C2-C3-C5-N6 2°	1.62

## COC(=O)CC(=O)C=[N+]=[N-]

conformer	shape	relative energy (kcal/mol)
1	C1-O2-C3-O4 0°; O2-C3-C5-C6 -112°; C3-C5-C6-O7 138°; C5-C6-C8-N9 -178°	0.00
2	C1-O2-C3-O4 5°; O2-C3-C5-C6 81°; C3-C5-C6-O7 3°; C5-C6-C8-N9 1°	2.48

## [N-]=[N+]=CC(=O)CC(F)(F)F

conformer	shape	relative energy (kcal/mol)
1	N2-C3-C4-O5 1°; C3-C4-C6-C7 65°; C4-C6-C7-F8 52°	0.00
2	N2-C3-C4-O5 -180°; C3-C4-C6-C7 180°; C4-C6-C7-F8 61°	2.68

## [N-]=[N+]=CC(=O)CC=O

conformer	shape	relative energy (kcal/mol)
1	N2-C3-C4-O5 1°; C3-C4-C6-C7 -118°; C4-C6-C7-O8 132°	0.00
2	N2-C3-C4-O5 0°; C3-C4-C6-C7 61°; C4-C6-C7-O8 -94°	0.35
3	N2-C3-C4-O5 -177°; C3-C4-C6-C7 -71°; C4-C6-C7-O8 17°	1.83
4	N2-C3-C4-O5 -180°; C3-C4-C6-C7 176°; C4-C6-C7-O8 132°	2.08

## [N-]=[N+]=CC(=O)COc1ccccc1

conformer	shape	relative energy (kcal/mol)
1	N2-C3-C4-O5 -177°; C3-C4-C6-O7 29°; C4-C6-O7-C8 70°; C6-O7-C8-C9 -177°	0.00
2	N2-C3-C4-O5 180°; C3-C4-C6-O7 -179°; C4-C6-O7-C8 76°; C6-O7-C8-C9 177°	3.42
3	N2-C3-C4-O5 -180°; C3-C4-C6-O7 -179°; C4-C6-O7-C8 -180°; C6-O7-C8-C9 180°	4.14
4	N2-C3-C4-O5 -179°; C3-C4-C6-O7 -175°; C4-C6-O7-C8 78°; C6-O7-C8-C9 68°	4.95